Calculated vibrations (isolated molecules, harmonic):

CO[C@@H](OC(C)=O)O[C@@H]1NC[C@H]2N[C@H]2O1, C8H14N2O5:

Vibrational wavenumbers, cm⁻¹: 25, 37, 46, 64, 81, 97, 120, 141, 174, 205, 264, 303, 320, 366, 393, 400, 474, 536, 567, 591, 608, 621, 652, 685, 775, 796, 816, 863, 921, 950, 952, 982, 1011, 1022, 1025, 1060, 1067, 1072, 1096, 1108, 1150, 1156, 1162, 1169, 1188, 1211, 1238, 1253, 1257, 1281, 1300, 1370, 1378, 1396, 1404, 1415, 1423, 1437, 1470, 1479, 1485, 1487, 1496, 1502, 1511, 1522, 1815, 3022, 3048, 3066, 3074, 3082, 3099, 3124, 3140, 3153, 3163, 3181, 3183, 3534, 3542
Zero-point energy: 626 kJ/mol
Entropy at 298.15 K (vibrations below 60 cm^-1 counted as 60): 515.9 J/(mol K)
Rotational constants (GHz): 0.906, 0.463, 0.348

O=C(CCO)C(=O)C(F)(F)F, C5H5F3O3:

Vibrational wavenumbers, cm⁻¹: 28, 48, 72, 109, 167, 206, 236, 261, 308, 385, 395, 441, 459, 514, 537, 622, 680, 736, 769, 876, 908, 971, 1058, 1101, 1167, 1203, 1220, 1250, 1257, 1348, 1400, 1405, 1426, 1441, 1512, 1767, 1803, 3038, 3047, 3090, 3118, 3828
Zero-point energy: 276 kJ/mol
Entropy at 298.15 K (vibrations below 60 cm^-1 counted as 60): 436.4 J/(mol K)
Rotational constants (GHz): 2.350, 0.603, 0.542

CC(=O)n1cc([C@@H](C)[C@@H]2CCC[C@H](S)CC2)nn1, C13H21N3OS:

Vibrational wavenumbers, cm⁻¹: 22, 35, 37, 71, 84, 116, 121, 129, 137, 176, 204, 217, 220, 244, 261, 277, 311, 331, 360, 379, 400, 426, 464, 478, 518, 554, 570, 581, 652, 662, 698, 729, 745, 760, 819, 834, 856, 881, 896, 914, 934, 966, 975, 1010, 1022, 1030, 1032, 1050, 1065, 1069, 1074, 1084, 1110, 1125, 1151, 1177, 1182, 1212, 1232, 1235, 1248, 1264, 1273, 1287, 1292, 1324, 1340, 1350, 1358, 1367, 1373, 1387, 1393, 1399, 1406, 1409, 1411, 1412, 1460, 1474, 1479, 1484, 1490, 1494, 1496, 1505, 1510, 1515, 1611, 1809, 2706, 3010, 3012, 3015, 3025, 3029, 3035, 3041, 3045, 3063, 3066, 3067, 3071, 3075, 3080, 3088, 3115, 3133, 3148, 3185, 3298
Zero-point energy: 872 kJ/mol
Entropy at 298.15 K (vibrations below 60 cm^-1 counted as 60): 579.1 J/(mol K)
Rotational constants (GHz): 0.728, 0.172, 0.153